Acidities (calculated, gas phase, 298.15 K, ±0.02 eV):

**CCC1CC(=O)N(c2ccccc2)C1**

ion formed: atom, deprotonation enthalpy (eV)
CCC1[CH-]C(=O)N(c2ccccc2)C1: C, 15.841

**CCC1CNC(=O)C1**

CCC1C[N-]C(=O)C1: N, 15.712
CCC1[CH-]C(=O)NC1: C, 16.257

**CCN1CC(C#N)CC1=O**

CCN1CC(C#N)[CH-]C1=O: C, 15.693
CCN1C[C-](C#N)CC1=O: C, 15.787

**CCN1CC(C(=O)O)CC1=O**

CCN1CC(C(=O)[O-])CC1=O: O, 14.562
CCN1C[C-](C(=O)O)CC1=O: C, 15.517
CCN1CC(C(=O)O)[CH-]C1=O: C, 15.590